Conformers (calculated, gas phase, atoms numbered as in the SMILES, hydrogens last, ±0.1 kcal/mol)

COC/C=C\Cc1ccc(F)cc1:

| conformer | shape | energy above the lowest (kcal/mol) |
| --- | --- | --- |
| 1 | C1-O2-C3-C4 -178°; O2-C3-C4-C5 -105°; C4-C5-C6-C7 103°; C5-C6-C7-C8 127° | 0.00 |
| 2 | C1-O2-C3-C4 -66°; O2-C3-C4-C5 -71°; C4-C5-C6-C7 115°; C5-C6-C7-C8 -79° | 0.35 |
| 3 | C1-O2-C3-C4 -71°; O2-C3-C4-C5 127°; C4-C5-C6-C7 -126°; C5-C6-C7-C8 -99° | 0.41 |
| 4 | C1-O2-C3-C4 72°; O2-C3-C4-C5 -118°; C4-C5-C6-C7 -113°; C5-C6-C7-C8 -96° | 0.74 |
| 5 | C1-O2-C3-C4 -176°; O2-C3-C4-C5 -132°; C4-C5-C6-C7 -106°; C5-C6-C7-C8 60° | 0.80 |

COC/C=C\OC(C)=O:

| conformer | shape | energy above the lowest (kcal/mol) |
| --- | --- | --- |
| 1 | C1-O2-C3-C4 71°; O2-C3-C4-C5 -120°; C4-C5-O6-C7 -180°; C5-O6-C7-C8 180° | 0.00 |
| 2 | C1-O2-C3-C4 -178°; O2-C3-C4-C5 -133°; C4-C5-O6-C7 179°; C5-O6-C7-C8 180° | 0.34 |
| 3 | C1-O2-C3-C4 178°; O2-C3-C4-C5 130°; C4-C5-O6-C7 -180°; C5-O6-C7-C8 179° | 0.35 |
| 4 | C1-O2-C3-C4 76°; O2-C3-C4-C5 127°; C4-C5-O6-C7 -176°; C5-O6-C7-C8 -179° | 1.53 |